Distorted molecules, calculated positions (Å), displacements from the relaxed shape (Å), forces (eV/Å, ±0.009) and work on the way back, half of force times distance (eV). Atoms in the order of the SMILES, hydrogens last

NCC(=S)CCC(=O)O

{"atoms": ["N", "C", "C", "S", "C", "C", "C", "O", "O", "H", "H", "H", "H", "H", "H", "H", "H", "H"],
 "positions": [[-1.979, 0.139, 1.52], [-1.33, -1.117, 1.471], [-0.421, -1.121, 0.216], [-0.982, -1.755, -1.22], [0.984, -0.52, 0.454], [1.514, 0.129, -0.854], [0.783, 1.393, -1.312], [-0.087, 1.86, -0.523], [1.044, 1.746, -2.488], [-2.648, 0.29, 0.8], [-1.262, 0.911, 1.416], [-2.075, -1.936, 1.492], [-0.664, -1.211, 2.361], [1.561, -1.36, 0.866], [0.916, 0.174, 1.19], [1.493, -0.605, -1.723], [2.58, 0.362, -0.717], [0.694, 2.55, -2.668]],
 "displacements": [[0.025, -0.048, -0.027], [-0.015, -0.018, 0.03], [0.026, 0.021, 0.011], [0.006, -0.01, -0.019], [0.06, 0.016, 0.07], [-0.009, 0.046, 0.007], [0.008, 0.07, -0.046], [-0.045, -0.038, 0.069], [-0.099, -0.007, -0.004], [-0.019, 0.008, 0.045], [0.078, -0.037, -0.042], [-0.017, -0.044, 0.091], [0.036, 0.028, 0.029], [-0.013, -0.021, 0.121], [0.039, -0.031, 0.006], [-0.021, 0.007, -0.026], [0.018, -0.01, -0.028], [0.058, -0.006, -0.01]],
 "forces": [[1.072, 2.617, 1.017], [1.178, -1.082, -0.327], [-0.607, -1.076, -0.185], [0.659, 0.708, 1.263], [-1.295, -1.788, -3.48], [1.102, -1.093, -0.688], [-3.144, -2.317, 6.787], [2.232, -0.042, -2.603], [2.665, -2.292, -2.194], [-0.38, -0.197, -0.699], [-1.297, -1.135, 0.142], [0.586, 0.403, -0.255], [-0.519, -0.033, -0.447], [0.294, 0.262, -0.549], [-0.235, 2.206, 2.224], [-0.095, 0.785, 1.113], [-0.214, 0.137, -0.124], [-2.004, 3.936, -0.998]],
 "work": [[0.063], [0.004], [0.02], [0.014], [0.175], [0.033], [0.25], [0.139], [0.12], [0.013], [0.033], [0.025], [0.016], [0.038], [0.032], [0.011], [0.001], [0.065]]}

Sum of the work: 1.051 eV. Energy above the relaxed shape: 1.049 eV

Cc1ccc(CC[C@H](Cl)c2ccccc2)cc1

{"atoms": ["C", "C", "C", "C", "C", "C", "C", "C", "Cl", "C", "C", "C", "C", "C", "C", "C", "C", "H", "H", "H", "H", "H", "H", "H", "H", "H", "H", "H", "H", "H", "H", "H", "H", "H"],
 "positions": [[2.454, -4.464, -0.025], [1.166, -3.594, 0.01], [0.645, -3.084, 1.195], [-0.359, -2.242, 1.257], [-1.1, -1.811, 0.065], [-2.226, -0.906, 0.153], [-1.737, 0.617, -0.261], [-0.71, 1.097, 0.647], [-1.355, 1.274, 2.321], [-0.214, 2.477, 0.283], [1.137, 2.64, -0.166], [1.597, 3.861, -0.706], [0.728, 4.986, -0.655], [-0.565, 4.86, -0.236], [-0.989, 3.61, 0.279], [-0.463, -2.246, -1.15], [0.625, -3.077, -1.149], [2.15, -5.4, -0.34], [3.123, -4.18, -0.748], [2.871, -4.465, 0.857], [1.04, -3.473, 2.195], [-0.839, -1.935, 2.227], [-2.906, -1.151, -0.637], [-2.671, -0.928, 1.068], [-2.632, 1.301, -0.272], [-1.382, 0.596, -1.265], [0.104, 0.447, 0.734], [1.809, 1.695, -0.198], [2.558, 3.932, -1.005], [1.109, 5.801, -0.978], [-1.21, 5.697, -0.294], [-2.111, 3.484, 0.531], [-0.899, -1.934, -2.141], [1.034, -3.36, -2.106]],
 "displacements": [[0.044, -0.009, -0.004], [-0.059, -0.063, -0.006], [-0.024, 0.031, -0.028], [0.081, 0.03, 0.007], [-0.076, 0.011, -0.004], [-0.042, -0.042, 0.062], [0.023, 0.047, -0.025], [-0.01, -0.035, -0.051], [0.007, 0.049, -0.057], [-0.014, -0.001, 0.021], [0.026, 0.034, 0.023], [0.012, 0.029, -0.056], [-0.02, 0.046, 0.005], [-0.002, 0.041, -0.031], [0.046, 0.014, 0.026], [0.003, -0.008, -0.009], [-0.013, 0.001, 0.018], [0.04, 0.059, -0.018], [-0.031, -0.073, -0.013], [-0.01, 0.062, -0.1], [-0.068, -0.024, 0.041], [0.011, 0.018, 0.027], [0.029, 0.022, 0.0], [-0.013, -0.046, -0.004], [-0.004, 0.07, -0.042], [-0.046, -0.007, -0.021], [-0.031, 0.007, -0.037], [0.044, -0.048, -0.021], [-0.048, 0.014, -0.01], [-0.004, -0.092, 0.038], [0.006, 0.016, -0.088], [-0.064, -0.026, -0.091], [0.005, -0.033, -0.068], [-0.02, 0.027, 0.012]],
 "forces": [[-4.636, 1.426, -2.466], [1.816, 0.452, -0.165], [3.264, -3.299, 2.258], [-5.574, 3.13, -0.542], [4.126, -2.102, 0.34], [1.383, 2.55, -3.61], [-3.096, -1.749, 0.661], [0.054, 2.749, 1.023], [-0.233, -0.422, 0.36], [2.317, 0.304, -0.803], [0.392, -1.35, -0.63], [-4.067, -0.893, 2.441], [-0.451, -5.981, 1.201], [0.17, -1.553, 0.805], [-3.235, 0.533, -0.394], [-2.688, 1.61, 0.171], [0.424, -0.706, -0.58], [-0.486, -2.304, -0.171], [1.548, 1.274, -1.674], [2.2, -0.272, 4.57], [-0.27, 0.587, -1.531], [0.862, -0.302, -0.898], [-0.8, -0.235, -0.22], [-1.286, 0.148, 2.474], [0.803, -0.649, 0.197], [0.501, -0.194, -0.784], [1.161, -1.045, 0.054], [-1.103, 1.778, 0.1], [2.872, 0.38, -1.063], [2.09, 5.66, -2.142], [-0.656, 0.496, 0.162], [1.991, 0.358, -0.164], [0.471, -0.281, 1.13], [0.138, -0.098, -0.106]],
 "work": [[0.103], [0.067], [0.122], [0.181], [0.169], [0.195], [0.085], [0.074], [0.021], [0.025], [0.025], [0.106], [0.13], [0.044], [0.076], [0.011], [0.008], [0.076], [0.06], [0.248], [0.029], [0.01], [0.014], [0.0], [0.028], [0.003], [0.023], [0.068], [0.061], [0.305], [0.005], [0.061], [0.033], [0.003]]}

Sum of the work: 2.470 eV. Energy above the relaxed shape: 2.406 eV

Nc1ncccc1F

{"atoms": ["N", "C", "N", "C", "C", "C", "C", "F", "H", "H", "H", "H", "H"],
 "positions": [[-1.575, -1.647, -0.347], [-0.716, -0.592, -0.157], [-1.212, 0.639, -0.168], [-0.379, 1.659, 0.083], [0.969, 1.509, 0.35], [1.499, 0.217, 0.353], [0.643, -0.82, 0.097], [1.084, -2.093, 0.075], [-1.167, -2.508, -0.664], [-2.446, -1.392, -0.78], [-0.92, 2.839, 0.059], [1.592, 2.368, 0.548], [2.543, 0.018, 0.546]],
 "displacements": [[0.0, 0.0, 0.0], [0.0, 0.0, 0.0], [0.0, 0.0, 0.0], [0.0, 0.0, 0.0], [0.0, 0.0, 0.0], [0.0, 0.0, 0.0], [0.0, 0.0, 0.0], [0.0, 0.0, 0.0], [0.0, 0.0, 0.0], [0.0, 0.0, 0.0], [-0.09, 0.196, -0.005], [0.0, 0.0, 0.0], [0.0, 0.0, 0.0]],
 "forces": [[-0.018, 0.017, -0.003], [0.047, -0.038, 0.025], [0.081, 0.378, 0.033], [-1.753, 3.199, -0.116], [-0.05, 0.254, 0.016], [-0.041, -0.017, -0.016], [-0.022, -0.019, -0.01], [-0.005, 0.002, 0.001], [0.013, -0.006, -0.002], [-0.003, -0.003, -0.002], [1.754, -3.767, 0.08], [-0.002, -0.011, -0.007], [-0.001, 0.012, 0.002]],
 "work": [[0.0], [0.0], [0.0], [0.0], [0.0], [0.0], [0.0], [0.0], [0.0], [0.0], [0.448], [0.0], [0.0]]}

Sum of the work: 0.448 eV. Energy above the relaxed shape: 0.552 eV

COc1ccc(N(OC)C(=O)O)cc1

{"atoms": ["C", "O", "C", "C", "C", "C", "N", "O", "C", "C", "O", "O", "C", "C", "H", "H", "H", "H", "H", "H", "H", "H", "H", "H", "H"],
 "positions": [[-3.325, -1.783, -2.328], [-1.93, -1.681, -2.537], [-1.223, -0.97, -1.618], [0.151, -0.886, -1.838], [0.96, -0.182, -0.964], [0.405, 0.444, 0.154], [1.263, 1.129, 1.053], [2.614, 0.845, 0.927], [2.963, -0.195, 1.841], [0.926, 2.23, 1.784], [-0.186, 2.698, 1.857], [1.986, 2.723, 2.457], [-0.962, 0.353, 0.385], [-1.902, -0.353, -0.481], [-3.707, -2.375, -3.152], [-3.799, -0.8, -2.336], [-3.547, -2.284, -1.385], [0.57, -1.374, -2.705], [2.021, -0.113, -1.142], [2.819, 0.141, 2.866], [4.014, -0.398, 1.657], [2.369, -1.087, 1.643], [1.628, 3.471, 2.948], [-1.399, 0.837, 1.241], [-2.835, -0.395, -0.306]],
 "displacements": [[0.0, 0.0, 0.0], [0.0, 0.0, 0.0], [0.0, 0.0, 0.0], [0.0, 0.0, 0.0], [0.0, 0.0, 0.0], [0.0, 0.0, 0.0], [0.0, 0.0, 0.0], [0.0, 0.0, 0.0], [0.0, 0.0, 0.0], [0.0, 0.0, 0.0], [0.0, 0.0, 0.0], [0.0, 0.0, 0.0], [0.0, 0.0, 0.0], [-0.126, -0.007, 0.024], [0.0, 0.0, 0.0], [0.0, 0.0, 0.0], [0.0, 0.0, 0.0], [0.0, 0.0, 0.0], [0.0, 0.0, 0.0], [0.0, 0.0, 0.0], [0.0, 0.0, 0.0], [0.0, 0.0, 0.0], [0.0, 0.0, 0.0], [0.0, 0.0, 0.0], [0.0, 0.0, 0.0]],
 "forces": [[0.084, 0.014, -0.06], [0.13, -0.127, -0.232], [-2.206, 0.506, 1.374], [-0.177, 0.172, 0.326], [-0.029, -0.004, -0.026], [-0.333, -0.193, -0.225], [-0.009, 0.016, 0.04], [-0.047, -0.01, -0.003], [0.006, 0.016, 0.0], [0.002, 0.034, -0.001], [0.003, 0.016, 0.004], [0.001, 0.004, 0.013], [-2.18, -0.764, -0.588], [11.057, 0.556, -2.006], [-0.013, -0.006, -0.001], [0.015, 0.007, 0.003], [0.01, -0.011, 0.028], [-0.074, -0.01, -0.001], [0.021, -0.001, -0.006], [-0.002, 0.0, 0.001], [0.009, -0.003, -0.001], [-0.007, -0.013, 0.004], [0.003, -0.021, -0.013], [0.172, 0.1, 0.134], [-6.438, -0.277, 1.236]],
 "work": [[0.0], [0.0], [0.0], [0.0], [0.0], [0.0], [0.0], [0.0], [0.0], [0.0], [0.0], [0.0], [0.0], [0.723], [0.0], [0.0], [0.0], [0.0], [0.0], [0.0], [0.0], [0.0], [0.0], [0.0], [0.0]]}

Sum of the work: 0.723 eV. Energy above the relaxed shape: 0.678 eV

FC(F)(F)OC=C=CCOc1ccccc1

{"atoms": ["F", "C", "F", "F", "O", "C", "C", "C", "C", "O", "C", "C", "C", "C", "C", "C", "H", "H", "H", "H", "H", "H", "H", "H", "H"],
 "positions": [[0.069, -3.672, -2.589], [-0.721, -2.862, -1.842], [-1.878, -2.638, -2.387], [-0.92, -3.492, -0.652], [-0.096, -1.596, -1.705], [1.173, -1.6, -1.131], [1.914, -0.596, -1.003], [2.477, 0.588, -0.803], [2.362, 1.43, 0.341], [1.571, 1.041, 1.367], [0.203, 1.005, 1.16], [-0.414, 1.506, -0.001], [-1.855, 1.508, -0.003], [-2.59, 1.024, 1.022], [-1.95, 0.449, 2.116], [-0.607, 0.446, 2.215], [1.526, -2.577, -0.701], [3.24, 0.876, -1.693], [3.3, 1.6, 0.726], [1.992, 2.537, -0.038], [0.126, 1.923, -0.791], [-2.329, 1.976, -0.911], [-3.703, 0.876, 0.872], [-2.509, 0.118, 2.901], [-0.054, 0.026, 3.056]],
 "displacements": [[0.065, -0.028, -0.009], [-0.013, -0.042, -0.035], [0.01, -0.002, -0.025], [-0.043, -0.051, -0.014], [0.026, 0.021, -0.035], [0.033, 0.04, -0.055], [0.077, -0.054, -0.005], [-0.022, 0.015, 0.049], [0.004, -0.052, 0.001], [0.041, 0.071, 0.013], [0.028, -0.005, -0.008], [0.041, -0.016, -0.04], [-0.008, 0.0, 0.027], [0.017, 0.036, 0.015], [0.014, -0.028, -0.016], [-0.025, -0.041, -0.002], [0.053, 0.018, -0.003], [0.042, -0.02, -0.076], [-0.035, -0.014, -0.077], [-0.021, 0.069, -0.05], [0.014, 0.017, 0.004], [0.001, 0.077, 0.003], [-0.018, -0.097, -0.066], [0.033, 0.05, -0.047], [0.012, -0.068, -0.024]],
 "forces": [[-1.104, 0.516, 0.481], [2.022, 1.051, 1.033], [-0.009, -0.289, -0.371], [0.347, 0.692, -1.12], [-0.877, -1.465, -0.016], [-1.293, -4.768, 0.619], [1.404, 4.283, 0.587], [1.713, -2.345, -4.588], [-1.91, 4.453, -1.217], [-1.732, -1.206, 1.342], [-0.768, -0.054, -0.25], [-1.753, -0.745, 2.595], [1.609, 1.372, -2.485], [-2.211, -1.118, -0.294], [0.136, 0.987, -1.18], [2.997, 0.497, -0.833], [-0.618, 0.887, -0.682], [-1.686, -0.208, 2.372], [2.201, 0.43, 1.062], [0.884, -2.267, 0.646], [0.606, 0.431, -1.065], [0.364, -0.738, 1.103], [1.437, 0.577, 0.486], [-1.412, -1.114, 1.886], [-0.348, 0.143, -0.109]],
 "work": [[0.045], [0.053], [-0.005], [0.017], [0.027], [0.134], [0.063], [0.149], [0.12], [0.07], [0.01], [0.082], [0.04], [0.041], [0.003], [0.047], [0.007], [0.123], [0.082], [0.104], [-0.006], [0.027], [0.057], [0.095], [0.006]]}

Sum of the work: 1.391 eV. Energy above the relaxed shape: 1.439 eV